**Enthalpies of isomers (calculated, isolated molecules, 298.15 K)**

**C9H11F3N2O2 (±0.3 kcal/mol)**

isomer: enthalpy above the lowest of these (kcal/mol)
CCO[C@H]1C[C@H](C(F)(F)F)Cc2onnc21: 0.0
CCO[C@H]1C[C@@H](C(F)(F)F)Cc2onnc21: 2.1

**C9H17BO3 (±0.6 kcal/mol)**

CC(=O)C[C@@H]1CC[C@@H](B(O)O)CC1: 0.0
C=C[C@H](OC/C=C/C(C)C)B(O)O: 43.5